# Proton affinities (calculated, gas phase, 298.15 K, from a machine-learned potential, ±0.6 kcal/mol)

## CN(C)C1CCC(=O)C(C(N)=O)C1

ion formed	atom	proton affinity (kcal/mol)
C[NH+](C)C1CCC(=O)C(C(N)=O)C1	N	229.8
CN(C)C1CCC(=O)C(C(N)=[OH+])C1	O	216.8

## CC(=O)COC(=O)CC=O

ion formed	atom	proton affinity (kcal/mol)
CC(=[OH+])COC(=O)CC=O	O	208.9
CC(=O)COC(=[OH+])CC=O	O	205.9

## C=C(C)CC(=O)C(=O)CC(F)(F)F

ion formed	atom	proton affinity (kcal/mol)
C=C(C)CC(=[OH+])C(=O)CC(F)(F)F	O	188.3
C=C(C)CC(=O)C(=[OH+])CC(F)(F)F	O	184.2

## NCCC=Cc1cccc(CN)c1

ion formed	atom	proton affinity (kcal/mol)
NCCC=Cc1cccc(C[NH3+])c1	N	233.6
NCc1cccc(C=CCC[NH3+])c1	N	226.0

## CS(=O)(=O)C1NC1COC1CCSCC1

ion formed	atom	proton affinity (kcal/mol)
CS(=O)(=O)C1[NH2+]C1COC1CCSCC1	N	218.3
CS(=O)(=O)C1NC1COC1CC[SH+]CC1	S	207.2

## NCc1ncc(Br)cn1

ion formed	atom	proton affinity (kcal/mol)
NCc1ncc(Br)c[nH+]1	N	222.2
[NH3+]Cc1ncc(Br)cn1	N	221.9

## C=CC=C(C=O)NC(C)=O

ion formed	atom	proton affinity (kcal/mol)
C=CC=C(C=O)NC(C)=[OH+]	O	209.7